Conformers, calculated (gas phase, atoms numbered as in the SMILES, hydrogens last, ±0.004 eV)

**CC(C)(C)[C@@H]1C(=O)OC[C@H]1[Si](C)(C)C**

| conformer | shape | relative energy (eV) |
| --- | --- | --- |
| 1 | C1-C2-C5-C6 -60°; C9-C10-Si11-C12 179° | 0.000 |
| 2 | C1-C2-C5-C6 170°; C9-C10-Si11-C12 83° | 0.071 |
| 3 | C1-C2-C5-C6 50°; C9-C10-Si11-C12 -160° | 0.074 |

**CC(C)(C)[C@@H]1C(=O)OC[C@H]1c1cccs1**

| conformer | shape | relative energy (eV) |
| --- | --- | --- |
| 1 | C1-C2-C5-C6 -71°; C9-C10-C11-C12 -106° | 0.000 |
| 2 | C1-C2-C5-C6 171°; C9-C10-C11-C12 73° | 0.022 |
| 3 | C1-C2-C5-C6 61°; C9-C10-C11-C12 33° | 0.051 |

**CC(C)(C)[C@@H]1C(=O)OC[C@@H]1c1ccncc1**

| conformer | shape | relative energy (eV) |
| --- | --- | --- |
| 1 | C1-C2-C5-C6 -67°; C9-C10-C11-C12 133° | 0.000 |
| 2 | C1-C2-C5-C6 -59°; C9-C10-C11-C12 159° | 0.121 |